## Bond dissociation enthalpies, calculated (gas phase, 298.15 K, from a machine-learned potential, ±0.4 kcal/mol)

### C[Si](C)(C)C(O)Cl

bond: radicals formed, bond dissociation enthalpy (kcal/mol)
C-H: [CH2][Si](C)(C)C(O)Cl + [H], 101.3
C-Si: [CH3] + C[Si](C)C(O)Cl, 93.1
O-H: C[Si](C)(C)C([O])Cl + [H], 92.0
C-H: C[Si](C)(C)[C](O)Cl + [H], 89.6
C-O: C[Si](C)(C)[CH]Cl + [OH], 89.3
C-Si: C[Si](C)C + O[CH]Cl, 84.6
C-Cl: C[Si](C)(C)[CH]O + [Cl], 79.5

### NC(=O)C(O)Cl

N-H: [NH]C(=O)C(O)Cl + [H], 114.7
O-H: NC(=O)C([O])Cl + [H], 107.3
C-N: [NH2] + O=[C]C(O)Cl, 103.9
C-O: NC(=O)[CH]Cl + [OH], 91.8
C-H: NC(=O)[C](O)Cl + [H], 87.0
C-C: N[C]=O + O[CH]Cl, 84.5
C-Cl: NC(=O)[CH]O + [Cl], 71.6